# Effects of one substituent, calculated (isolated molecules, 298.15 K, ±0.6 kcal/mol)

## Bond dissociation enthalpy

substituent: molecule, product, bond dissociation enthalpy (kcal/mol)
methyl: CC1CCN(N)C1, CC1C[CH]N(N)C1 + [H], 91.5
vinyl: C=CC1CCN(N)C1, C=CC1C[CH]N(N)C1 + [H], 91.5
mercapto: NN1CCC(S)C1, NN1[CH]CC(S)C1 + [H], 91.7
cyano: N#CC1CCN(N)C1, N#CC1C[CH]N(N)C1 + [H], 91.8
methoxy: COC1CCN(N)C1, COC1C[CH]N(N)C1 + [H], 92.0
hydroxy: NN1CCC(O)C1, NN1[CH]CC(O)C1 + [H], 92.1
phenyl: NN1CCC(c2ccccc2)C1, NN1[CH]CC(c2ccccc2)C1 + [H], 92.2
methylsulfonyl: CS(=O)(=O)C1CCN(N)C1, CS(=O)(=O)C1C[CH]N(N)C1 + [H], 92.3
dimethylamino: CN(C)C1CCN(N)C1, CN(C)C1C[CH]N(N)C1 + [H], 92.6
trifluoromethyl: NN1CCC(C(F)(F)F)C1, NN1[CH]CC(C(F)(F)F)C1 + [H], 92.7
carbamoyl: NC(=O)C1CCN(N)C1, NC(=O)C1C[CH]N(N)C1 + [H], 92.7
acetoxy: CC(=O)OC1CCN(N)C1, CC(=O)OC1C[CH]N(N)C1 + [H], 93.2

2-furyl: O=C(Cc1ccco1)c1ccc(C(F)(F)F)cc1, O=[C]c1ccc(C(F)(F)F)cc1 + [CH2]c1ccco1, 68.6
dimethylamino: CN(C)CC(=O)c1ccc(C(F)(F)F)cc1, [CH2]N(C)C + O=[C]c1ccc(C(F)(F)F)cc1, 75.6
acetyl: CC(=O)CC(=O)c1ccc(C(F)(F)F)cc1, [CH2]C(C)=O + O=[C]c1ccc(C(F)(F)F)cc1, 78.5
acetoxy: CC(=O)OCC(=O)c1ccc(C(F)(F)F)cc1, [CH2]OC(C)=O + O=[C]c1ccc(C(F)(F)F)cc1, 82.2
trifluoromethyl: O=C(CC(F)(F)F)c1ccc(C(F)(F)F)cc1, O=[C]c1ccc(C(F)(F)F)cc1 + [CH2]C(F)(F)F, 83.1
difluoromethyl: O=C(CC(F)F)c1ccc(C(F)(F)F)cc1, O=[C]c1ccc(C(F)(F)F)cc1 + [CH2]C(F)F, 85.1
H: CC(=O)c1ccc(C(F)(F)F)cc1, [CH3] + O=[C]c1ccc(C(F)(F)F)cc1, 85.6
carboxymethyl: O=C(O)CCC(=O)c1ccc(C(F)(F)F)cc1, [CH2]CC(=O)O + O=[C]c1ccc(C(F)(F)F)cc1, 86.0

## Proton affinity

substituent: molecule, product, proton affinity (kcal/mol)
trifluoromethyl: O=C(NCBr)c1cccc(C(F)(F)F)c1, [OH+]=C(NCBr)c1cccc(C(F)(F)F)c1, 204.8
formyl: O=Cc1cccc(C(=O)NCBr)c1, O=Cc1cccc(C(=[OH+])NCBr)c1, 206.5
acetyl: CC(=O)c1cccc(C(=O)NCBr)c1, CC(=O)c1cccc(C(=[OH+])NCBr)c1, 208.5
ethynyl: C#Cc1cccc(C(=O)NCBr)c1, C#Cc1cccc(C(=[OH+])NCBr)c1, 209.2
carbamoyl: NC(=O)c1cccc(C(=O)NCBr)c1, NC(=O)c1cccc(C(=[OH+])NCBr)c1, 209.4
mercapto: O=C(NCBr)c1cccc(S)c1, [OH+]=C(NCBr)c1cccc(S)c1, 209.7
acetoxy: CC(=O)Oc1cccc(C(=O)NCBr)c1, CC(=O)Oc1cccc(C(=[OH+])NCBr)c1, 211.8
methoxy: COc1cccc(C(=O)NCBr)c1, COc1cccc(C(=[OH+])NCBr)c1, 212.3
isopropyl: CC(C)c1cccc(C(=O)NCBr)c1, CC(C)c1cccc(C(=[OH+])NCBr)c1, 212.5
cyclopropyl: O=C(NCBr)c1cccc(C2CC2)c1, [OH+]=C(NCBr)c1cccc(C2CC2)c1, 213.0
tert-butyl: CC(C)(C)c1cccc(C(=O)NCBr)c1, CC(C)(C)c1cccc(C(=[OH+])NCBr)c1, 213.1
dimethylamino: CN(C)c1cccc(C(=O)NCBr)c1, CN(C)c1cccc(C(=[OH+])NCBr)c1, 216.3